Calculated vibrations (gas phase, harmonic):

CC(C)(C)c1cccc(S(=O)(=O)NCO)c1, C11H17NO3S:

Harmonic vibrations (cm^-1): 17, 34, 45, 99, 118, 131, 167, 219, 232, 243, 265, 288, 289, 320, 324, 335, 356, 379, 386, 415, 453, 481, 494, 528, 535, 561, 580, 630, 639, 685, 712, 779, 809, 849, 891, 933, 943, 948, 957, 964, 1002, 1013, 1033, 1048, 1055, 1082, 1106, 1112, 1122, 1152, 1190, 1200, 1245, 1247, 1253, 1303, 1323, 1344, 1380, 1388, 1402, 1402, 1432, 1441, 1454, 1456, 1488, 1491, 1495, 1509, 1514, 1516, 1518, 1528, 1625, 1645, 3030, 3030, 3034, 3048, 3106, 3107, 3110, 3113, 3115, 3118, 3139, 3192, 3205, 3211, 3217, 3560, 3776
Zero-point energy: 722 kJ/mol
Entropy at 298.15 K (vibrations below 60 cm^-1 counted as 60): 531.9 J/(mol K)
Rotational constants (GHz): 0.811, 0.293, 0.256

CC(C)CNS(=O)(=O)c1cccc(C#N)c1, C11H14N2O2S:

Harmonic vibrations (cm^-1): 24, 25, 34, 77, 112, 114, 149, 178, 208, 215, 226, 253, 294, 310, 333, 377, 383, 408, 422, 457, 469, 501, 540, 559, 586, 612, 626, 699, 702, 817, 841, 851, 890, 932, 936, 941, 954, 972, 985, 1010, 1014, 1104, 1108, 1120, 1162, 1179, 1188, 1197, 1210, 1233, 1277, 1301, 1333, 1338, 1380, 1397, 1404, 1412, 1428, 1447, 1460, 1494, 1497, 1509, 1512, 1513, 1520, 1620, 1643, 2283, 3006, 3010, 3032, 3036, 3096, 3105, 3111, 3119, 3131, 3200, 3210, 3214, 3219, 3567
Zero-point energy: 630 kJ/mol
Entropy at 298.15 K (vibrations below 60 cm^-1 counted as 60): 533.1 J/(mol K)
Rotational constants (GHz): 0.638, 0.309, 0.244

CC(C)CNS(=O)(=O)c1cccc(C(=O)O)c1, C11H15NO4S:

Harmonic vibrations (cm^-1): 21, 26, 33, 52, 79, 118, 122, 162, 177, 217, 226, 236, 253, 286, 306, 337, 365, 398, 415, 422, 425, 481, 497, 522, 570, 588, 613, 622, 641, 699, 713, 769, 837, 840, 845, 887, 936, 939, 947, 970, 972, 986, 1015, 1016, 1097, 1104, 1110, 1143, 1162, 1180, 1183, 1198, 1210, 1226, 1276, 1311, 1334, 1340, 1379, 1395, 1396, 1404, 1411, 1427, 1451, 1459, 1494, 1497, 1511, 1513, 1515, 1520, 1628, 1646, 1802, 3004, 3009, 3031, 3036, 3095, 3104, 3110, 3119, 3131, 3197, 3209, 3217, 3225, 3565, 3778
Zero-point energy: 674 kJ/mol
Entropy at 298.15 K (vibrations below 60 cm^-1 counted as 60): 554.7 J/(mol K)
Rotational constants (GHz): 0.567, 0.268, 0.214

CC(C)CNS(=O)(=O)c1cccc(C(C)(C)C)c1, C14H23NO2S:

Harmonic vibrations (cm^-1): 18, 25, 31, 44, 80, 110, 119, 136, 173, 216, 225, 233, 240, 253, 264, 287, 302, 319, 321, 332, 346, 356, 386, 396, 412, 423, 456, 476, 508, 536, 541, 592, 632, 637, 690, 715, 787, 812, 842, 872, 894, 930, 935, 940, 943, 948, 957, 964, 971, 986, 1003, 1014, 1047, 1055, 1104, 1112, 1122, 1152, 1162, 1180, 1196, 1206, 1211, 1245, 1246, 1273, 1304, 1321, 1332, 1342, 1378, 1392, 1401, 1402, 1402, 1410, 1426, 1431, 1448, 1457, 1488, 1490, 1495, 1495, 1497, 1509, 1511, 1514, 1514, 1516, 1520, 1528, 1623, 1644, 3001, 3009, 3028, 3030, 3030, 3034, 3034, 3092, 3102, 3104, 3107, 3108, 3110, 3112, 3113, 3116, 3118, 3131, 3189, 3199, 3209, 3215, 3555
Zero-point energy: 930 kJ/mol
Entropy at 298.15 K (vibrations below 60 cm^-1 counted as 60): 594.3 J/(mol K)
Rotational constants (GHz): 0.512, 0.241, 0.197

CC(C)CNS(=O)(=O)c1cccc(C(N)=O)c1, C11H16N2O3S:

Harmonic vibrations (cm^-1): 22, 25, 32, 54, 79, 114, 124, 156, 176, 216, 226, 238, 254, 286, 306, 336, 363, 378, 396, 409, 418, 426, 464, 499, 527, 552, 587, 594, 622, 629, 700, 708, 762, 832, 835, 843, 888, 931, 936, 940, 965, 972, 985, 1014, 1016, 1090, 1104, 1108, 1127, 1162, 1162, 1180, 1183, 1207, 1210, 1276, 1308, 1333, 1342, 1379, 1389, 1394, 1403, 1411, 1427, 1447, 1458, 1494, 1497, 1511, 1513, 1514, 1520, 1625, 1629, 1647, 1760, 3006, 3009, 3031, 3036, 3094, 3104, 3109, 3119, 3131, 3195, 3203, 3208, 3216, 3562, 3598, 3730
Zero-point energy: 706 kJ/mol
Entropy at 298.15 K (vibrations below 60 cm^-1 counted as 60): 560.5 J/(mol K)
Rotational constants (GHz): 0.566, 0.263, 0.216

CC(C)CNS(=O)(=O)c1cccc(C2CC2)c1, C13H19NO2S:

Harmonic vibrations (cm^-1): 22, 25, 32, 54, 80, 123, 128, 158, 174, 214, 221, 225, 253, 270, 305, 334, 349, 356, 402, 418, 445, 455, 506, 534, 550, 592, 623, 633, 703, 707, 786, 809, 821, 832, 842, 883, 899, 934, 935, 938, 945, 948, 971, 986, 1000, 1013, 1053, 1064, 1077, 1104, 1111, 1129, 1133, 1163, 1180, 1189, 1198, 1207, 1210, 1215, 1250, 1274, 1320, 1333, 1341, 1378, 1392, 1396, 1403, 1410, 1426, 1455, 1469, 1477, 1494, 1497, 1511, 1514, 1516, 1520, 1522, 1624, 1648, 3004, 3008, 3030, 3035, 3093, 3103, 3108, 3116, 3131, 3146, 3149, 3175, 3176, 3194, 3196, 3211, 3233, 3246, 3557
Zero-point energy: 799 kJ/mol
Entropy at 298.15 K (vibrations below 60 cm^-1 counted as 60): 558.2 J/(mol K)
Rotational constants (GHz): 0.599, 0.249, 0.204